Calculated bonds broken and formed (isolated molecules, 298.15 K, bond dissociation enthalpies in kJ/mol, ±3 kJ/mol):

FC(F)(F)COC(=S)Cc1ccc(Cl)cc1 + [H][H] → Cc1ccc(Cl)cc1 + FC(F)(F)COC=S: ΔH -16.1 kJ/mol
  broken: C-C in FC(F)(F)COC(=S)Cc1ccc(Cl)cc1 330.8, H-H in [H][H] 435.4
  formed: C-H in Cc1ccc(Cl)cc1 373.9, C-H in FC(F)(F)COC=S 408.4